Electron affinities of radicals (calculated, isolated molecules, 298.15 K, from a machine-learned potential, ±0.019 eV)

radical,anion,electron affinity (eV)
C=CCCCC[NH],C=CCCCC[NH-],0.781
C=CCC(C)C[S],C=CCC(C)C[S-],2.125
C=CC1COC([S])C1,C=CC1COC([S-])C1,2.351
C[N]C(=O)OCCl,C[N-]C(=O)OCCl,2.946